**Bond strengths (computed, gas phase, 298.15 K, ±0.02 eV)**

**CC(=O)CC(=O)C#N**

bond,radicals formed,bond dissociation enthalpy (eV)
C-C,[CH3] (methyl radical) + N#CC(=O)C[C]=O,3.739
C-C,C[C]=O (acetyl radical) + [CH2]C(=O)C#N,3.221
C-C,[CH2]C(C)=O + N#C[C]=O,3.430
C-C,CC(=O)C[C]=O + [C]#N,4.521
C-H,[CH2]C(=O)CC(=O)C#N + [H] (hydrogen atom),4.184
C-H,CC(=O)[CH]C(=O)C#N + [H] (hydrogen atom),3.948

**CC(=O)CC(=O)S**

bond,radicals formed,bond dissociation enthalpy (eV)
C-C,[CH3] (methyl radical) + O=[C]CC(=O)S,3.722
C-C,C[C]=O (acetyl radical) + [CH2]C(=O)S,3.331
C-C,[CH2]C(C)=O + O=[C]S,3.196
C-S,CC(=O)C[C]=O + [SH] (sulfanyl radical),3.212
C-H,[CH2]C(=O)CC(=O)S + [H] (hydrogen atom),4.166
C-H,CC(=O)[CH]C(=O)S + [H] (hydrogen atom),3.975
S-H,CC(=O)CC(=O)[S] + [H] (hydrogen atom),3.847